Calculated tautomers (gas phase, 298.15 K, machine-learned potential, ±0.02 eV)

{"tautomer_a": "C=C(O)Nc1nc(C(=O)OC)co1", "tautomer_b": "COC(=O)c1coc(NC(C)=O)n1", "delta_h_a_to_b_ev": -0.834, "delta_g_a_to_b_ev": -0.849}
{"tautomer_a": "C=C(O)N=c1[nH]c(C(=O)OC)co1", "tautomer_b": "COC(=O)c1coc(NC(C)=O)n1", "delta_h_a_to_b_ev": -1.144, "delta_g_a_to_b_ev": -1.160}
{"tautomer_a": "COC(=O)c1coc(N=C(C)O)n1", "tautomer_b": "COC(=O)c1coc(NC(C)=O)n1", "delta_h_a_to_b_ev": -0.040, "delta_g_a_to_b_ev": -0.068}
{"tautomer_a": "COC(=O)c1coc(=NC(C)=O)[nH]1", "tautomer_b": "COC(=O)c1coc(NC(C)=O)n1", "delta_h_a_to_b_ev": -0.116, "delta_g_a_to_b_ev": -0.122}
{"tautomer_a": "C=C(O)Oc1csc(O)n1", "tautomer_b": "CC(=O)Oc1csc(O)n1", "delta_h_a_to_b_ev": -1.086, "delta_g_a_to_b_ev": -1.118}
{"tautomer_a": "CC(=O)Oc1csc(=O)[nH]1", "tautomer_b": "CC(=O)Oc1csc(O)n1", "delta_h_a_to_b_ev": 0.230, "delta_g_a_to_b_ev": 0.241}
{"tautomer_a": "C=C(O)Oc1csc(=O)[nH]1", "tautomer_b": "CC(=O)Oc1csc(O)n1", "delta_h_a_to_b_ev": -0.899, "delta_g_a_to_b_ev": -0.899}
{"tautomer_a": "CS(=O)(=O)CN=C(O)NCBr", "tautomer_b": "CS(=O)(=O)CNC(=O)NCBr", "delta_h_a_to_b_ev": -0.459, "delta_g_a_to_b_ev": -0.503}
{"tautomer_a": "CS(=O)(=O)CNC(O)=NCBr", "tautomer_b": "CS(=O)(=O)CNC(=O)NCBr", "delta_h_a_to_b_ev": -0.630, "delta_g_a_to_b_ev": -0.642}
{"tautomer_a": "C=C1N=CNN=C1CF", "tautomer_b": "Cc1ncnnc1CF", "delta_h_a_to_b_ev": -0.412, "delta_g_a_to_b_ev": -0.431}
{"tautomer_a": "C=C1NC=NN=C1CF", "tautomer_b": "Cc1ncnnc1CF", "delta_h_a_to_b_ev": -0.628, "delta_g_a_to_b_ev": -0.644}
{"tautomer_a": "CS(=O)(=O)C1CCC(=CO)C1", "tautomer_b": "CS(=O)(=O)C1CCC(C=O)C1", "delta_h_a_to_b_ev": -0.359, "delta_g_a_to_b_ev": -0.352}
{"tautomer_a": "O=CC(O)=COC(F)(F)F", "tautomer_b": "O=C=C(O)COC(F)(F)F", "delta_h_a_to_b_ev": 0.683, "delta_g_a_to_b_ev": 0.656}
{"tautomer_a": "O=CC(=O)COC(F)(F)F", "tautomer_b": "O=C=C(O)COC(F)(F)F", "delta_h_a_to_b_ev": 0.629, "delta_g_a_to_b_ev": 0.628}
{"tautomer_a": "CCCOC(O)=CN=C(C)O", "tautomer_b": "CCCOC(=O)CNC(C)=O", "delta_h_a_to_b_ev": -1.462, "delta_g_a_to_b_ev": -1.485}
{"tautomer_a": "CCCOC(=O)CN=C(C)O", "tautomer_b": "CCCOC(=O)CNC(C)=O", "delta_h_a_to_b_ev": -0.580, "delta_g_a_to_b_ev": -0.658}
{"tautomer_a": "C=C(O)NCC(=O)OCCC", "tautomer_b": "CCCOC(=O)CNC(C)=O", "delta_h_a_to_b_ev": -1.141, "delta_g_a_to_b_ev": -1.222}
{"tautomer_a": "CCCOC(O)=CNC(C)=O", "tautomer_b": "CCCOC(=O)CNC(C)=O", "delta_h_a_to_b_ev": -0.947, "delta_g_a_to_b_ev": -1.010}